Reaction thermochemistry, calculated (isolated molecules, 298.15 K, from a machine-learned potential, ±2 kJ/mol):

| reaction | type | heat of reaction (kJ/mol) | Gibbs energy of reaction (kJ/mol) |
| --- | --- | --- | --- |
| CCCC(C)(C)OC + C (methane) -> CCC (propane) + COC(C)(C)C | exchange of groups with methane | 9 | 2 |
| CCCC(C)(C)OC + ClCl (chlorine) -> CCCC(C)(C)OCCl + Cl (hydrogen chloride) | chlorination of a saturated carbon | -134 | -130 |
| CCCC(C)(C)OC + C (methane) -> CC (ethane) + CCC(C)(C)OC | exchange of groups with methane | 11 | 8 |
| CCCC(C)(C)OC + ClCl (chlorine) -> COC(C)(C)CC(C)Cl + Cl (hydrogen chloride) | chlorination of a saturated carbon | -129 | -126 |